Computed tautomeric equilibria (isolated molecules, 298.15 K, ±0.02 eV)

tautomer A	tautomer B	ΔH (A to B) (eV)	ΔG (A to B) (eV)	B at equilibrium (%)
CC(=O)NCC(=O)OC[N+](=O)[O-]	CC(=O)NCC(=O)OC=[N+]([O-])O	0.748	0.707	<1
CC(=O)NCC(=O)OC[N+](=O)[O-]	CC(O)=NCC(=O)OC=[N+]([O-])O	1.284	1.306	<1
CC(=O)NCC(=O)OC[N+](=O)[O-]	C=C(O)NCC(=O)OC=[N+]([O-])O	1.869	1.893	<1
CC(=O)NCC(=O)OC[N+](=O)[O-]	CC(=O)NC=C(O)OC[N+](=O)[O-]	0.837	0.882	<1
CC(=O)NCOC(=O)CBr	CC(=O)NCOC(O)=CBr	1.192	1.201	<1
CC(=O)NCOC(=O)CBr	CC(O)=NCOC(O)=CBr	1.611	1.644	<1
CC(=O)NCOC(=O)CBr	C=C(O)NCOC(O)=CBr	2.171	2.192	<1
CC(=O)NCOC(=O)CBr	C=C(O)NCOC(=O)CBr	1.083	1.135	<1
CC(=O)NCOC(=O)CC#N	CC(O)=NCOC(O)=CC#N	1.313	1.356	<1
CC(=O)NCOC(=O)CC#N	C=C(O)NCOC(=O)CC#N	1.034	1.070	<1
CC(=O)NCOC(=O)CC#N	C=C(O)NCOC(O)=CC#N	1.813	1.850	<1
CC(=O)NCOC(=O)CC#N	CC(=O)NCOC(O)=CC#N	0.656	0.704	<1
CC(=O)NCOC(=O)CC(F)(F)F	CC(O)=NCOC(O)=CC(F)(F)F	1.574	1.623	<1
CC(=O)NCOC(=O)CC(F)(F)F	C=C(O)NCOC(=O)CC(F)(F)F	1.021	1.058	<1
CC(=O)NCOC(=O)CC(F)(F)F	C=C(O)NCOC(O)=CC(F)(F)F	2.099	2.150	<1
CC(=O)NCOC(=O)CC(F)(F)F	CC(O)=NCOC(=O)CC(F)(F)F	0.627	0.651	<1
CC(=O)NCOC(=O)CC(N)=O	CC(O)=NCOC(=O)CC(N)=O	0.638	0.664	<1
CC(=O)NCOC(=O)CC(N)=O	C=C(O)NCOC(=O)CC(N)=O	1.166	1.196	<1
CC(=O)NCOC(=O)CC(N)=O	CC(=O)NCOC(=O)CC(=N)O	0.546	0.551	<1
CC(=O)NCOC(=O)CC(N)=O	C=C(O)NCOC(=O)CC(=N)O	1.624	1.680	<1
CC(=O)NCOC(=O)CC1CC1	C=C(O)NCOC(O)=CC1CC1	2.190	2.227	<1
CC(=O)NCOC(=O)CC1CC1	CC(O)=NCOC(O)=CC1CC1	1.686	1.728	<1
CC(=O)NCOC(=O)CC1CC1	CC(=O)NCOC(O)=CC1CC1	1.044	1.064	<1
CC(=O)NCOC(=O)CC1CC1	C=C(O)NCOC(=O)CC1CC1	1.045	1.074	<1
CC(=O)NCOC(=O)CCN	C=C(O)NCOC(=O)CCN	1.125	1.115	<1
CC(=O)NCOC(=O)CCN	C=C(O)NCOC(O)=CCN	2.067	2.089	<1
CC(=O)NCOC(=O)CCN	CC(=O)NCOC(O)=CCN	1.034	1.051	<1
CC(=O)NCOC(=O)CCN	CC(O)=NCOC(=O)CCN	0.624	0.624	<1
CC(=O)NCOC(=O)CF	CC(=O)NCOC(O)=CF	1.133	1.176	<1
CC(=O)NCOC(=O)CF	C=C(O)NCOC(=O)CF	1.036	1.072	<1
CC(=O)NCOC(=O)CF	C=C(O)NCOC(O)=CF	2.213	2.279	<1
CC(=O)NCOC(=O)CF	CC(O)=NCOC(=O)CF	0.596	0.653	<1
CC(=O)NCOC(=O)CO	CC(=O)NCOC(O)=CO	1.063	1.103	<1
CC(=O)NCOC(=O)CO	C=C(O)NCOC(=O)CO	1.069	1.119	<1
CC(=O)NCOC(=O)CO	CC(O)=NCOC(=O)CO	0.607	0.637	<1
CC(=O)NCOC(=O)CO	CC(O)=NCOC(O)C=O	1.371	1.408	<1
CC(=O)NCOC(=O)COC(C)=O	C=C(O)NCOC(O)=COC(C)=O	2.412	2.391	<1
CC(=O)NCOC(=O)COC(C)=O	CC(=O)OC=C(O)OCN=C(C)O	1.890	1.834	<1
CC(=O)NCOC(=O)COC(C)=O	C=C(O)OC=C(O)OCNC(C)=O	2.467	2.460	<1
CC(=O)NCOC(=O)COC(C)=O	C=C(O)OC=C(O)OCN=C(C)O	3.004	3.005	<1
CC(=O)NCOC(=O)CP(C)(C)=O	CC(O)=NCOC(=O)CP(C)(C)=O	0.607	0.607	<1
CC(=O)NCOC(=O)CP(C)(C)=O	C=C(O)NCOC(O)=CP(C)(C)=O	1.843	1.836	<1
CC(=O)NCOC(=O)CP(C)(C)=O	CC(O)=NCOC(O)=CP(C)(C)=O	1.282	1.292	<1
CC(=O)NCOC(=O)CP(C)(C)=O	CC(=O)NCOC(O)=CP(C)(C)=O	0.707	0.711	<1
CC(=O)OCC(=O)OCBr	C=C(O)OCC(=O)OCBr	1.206	1.245	<1
CC(=O)OCC(=O)OCBr	C=C(O)OC=C(O)OCBr	2.317	2.345	<1
CC(=O)OCC(=O)OCBr	CC(=O)OC=C(O)OCBr	1.105	1.088	<1